Enthalpies of isomers (calculated, gas phase, 298.15 K)

**C11H18N5O2PS (±0.013 eV)**

isomer                                      enthalpy above the lowest of these (eV)
CP(C)O[C@@H](c1cnsc1)[C@@H](CO)c1cn(CN)nn1  0.000
CP(C)O[C@@H](c1cnsc1)[C@H](CO)c1cn(CN)nn1   0.034

**C13H23N3OS3 (±0.013 eV)**

isomer                                        enthalpy above the lowest of these (eV)
O=C(NC1CCSCC1)N[C@@H]1CCS[C@@H]2SCN[C@H]2C1   0.000
O=C(NC1CCSCC1)N[C@@H]1CCS[C@@H]2SCN[C@@H]2C1  0.032
O=C(NC1CCSCC1)N[C@@H]1CCS[C@H]2SCN[C@H]2C1    0.049
O=C(NC1CCSCC1)N[C@@H]1CCS[C@H]2SCN[C@@H]2C1   0.174

**C7H11NO4S (±0.01 eV)**

isomer                        enthalpy above the lowest of these (eV)
CS(=O)(=O)CC(=O)/C=C/CC(N)=O  0.000
CS(=O)(=O)CC(=O)/C=C\CC(N)=O  0.109

**C11H11FO3 (±0.011 eV)**

isomer                       enthalpy above the lowest of these (eV)
O=C(O)CC/C(O)=C/c1ccc(F)cc1  0.000
O=C(O)CC/C(O)=C\c1ccc(F)cc1  0.111

**C9H12O2 (±0.02 eV)**

isomer                          enthalpy above the lowest of these (eV)
OCCCOc1ccccc1                   0.000
C=C/C=C(\CC(C)=O)C(C)=O         0.357
C=CC/C=C/C(=O)CC(C)=O           0.685
C#C[C@@H]1C[C@H](C(C)C)OC1=O    0.799
C=CC[C@@H]1C=C(CC(=O)O)C1       0.922
C=C(/C=C/C(=O)OC)C1CC1          1.089
C=C/C=C/[C@@H]1C[C@@H]1OC(C)=O  1.115
C=CCOC(=O)/C=C/C1CC1            1.279
COC(=O)C1=C[C@@H](C2CC2)C1      1.642
O=C=C(CC1CCC1)[C@@H]1CO1        2.446
COOCCc1ccccc1                   2.474
C#CCCOCOCCC#C                   3.804

**C7H12BrNS (±0.009 eV)**

isomer                    enthalpy above the lowest of these (eV)
C=C[C@@H](Br)S/C=C/N(C)C  0.000
C=C[C@@H](Br)S/C=C\N(C)C  0.153

**C14H17BrN2O4S (±0.014 eV)**

isomer                                        enthalpy above the lowest of these (eV)
C=CCCc1cc(S(=O)(=O)C/C=N/O)nc(O)c1/C=C(/C)Br  0.000
C=CCCc1cc(S(=O)(=O)C/C=N\O)nc(O)c1/C=C(/C)Br  0.029
C=CCCc1cc(S(=O)(=O)C/C=N/O)nc(O)c1/C=C(\C)Br  0.034
C=CCCc1cc(S(=O)(=O)C/C=N\O)nc(O)c1/C=C(\C)Br  0.059

**C5H7NO3S (±0.009 eV)**

isomer                          enthalpy above the lowest of these (eV)
C=C[C@@H](O/C=C\S)[N+](=O)[O-]  0.000
C=C[C@@H](O/C=C/S)[N+](=O)[O-]  0.062